A distorted molecule: calculated positions (bohr) and forces (hartree/bohr, ±0.00018); atoms in the order of the SMILES, hydrogens last

O=CC[C@H](CCC(=O)O)C1CC1

Energy above the relaxed shape: 0.0449 hartree

O1: at (3.553, -3.630, 0.385); force (0.0120, 0.0112, 0.0012)
C2: at (1.472, -4.509, 0.299); force (-0.0122, -0.0251, -0.0060)
C3: at (-0.967, -3.093, -0.146); force (0.0135, 0.0004, 0.0444)
C4: at (-0.815, -0.255, -0.487); force (-0.0124, -0.0059, 0.0369)
C5: at (-0.911, 1.130, 1.998); force (0.0281, 0.0041, 0.0258)
C6: at (1.303, 0.561, 3.768); force (0.0117, 0.0597, -0.0088)
C7: at (3.818, 1.597, 2.842); force (-0.0318, -0.0063, -0.0339)
O8: at (4.096, 2.932, 1.014); force (-0.0015, 0.0085, 0.0004)
O9: at (5.708, 0.718, 4.139); force (0.0080, -0.0198, 0.0361)
C10: at (-2.900, 0.675, -2.019); force (-0.0114, 0.0383, -0.0688)
C11: at (-2.462, 0.587, -4.865); force (-0.0537, 0.0052, 0.0064)
C12: at (-2.556, 3.160, -3.718); force (0.1509, -0.0782, 0.0555)
H13: at (1.261, -6.649, 0.494); force (-0.0027, 0.0183, -0.0007)
H14: at (-1.851, -3.952, -1.662); force (-0.0170, -0.0193, -0.0378)
H15: at (-2.174, -3.669, 1.471); force (0.0024, 0.0066, -0.0038)
H16: at (0.943, 0.149, -1.311); force (0.0241, 0.0090, -0.0178)
H17: at (-2.533, 0.572, 3.127); force (-0.0111, 0.0066, -0.0069)
H18: at (-0.791, 3.180, 1.657); force (-0.0108, -0.0076, 0.0005)
H19: at (1.089, 1.593, 5.536); force (-0.0080, -0.0022, 0.0055)
H20: at (1.597, -1.300, 4.217); force (0.0032, -0.0474, 0.0106)
H21: at (7.215, 1.324, 3.415); force (0.0205, 0.0093, -0.0109)
H22: at (-4.836, 0.525, -1.439); force (-0.0035, -0.0100, 0.0075)
H23: at (-0.777, -0.176, -5.556); force (0.0228, -0.0089, -0.0079)
H24: at (-4.160, 0.199, -5.975); force (0.0096, -0.0049, -0.0007)
H25: at (-3.974, 4.237, -4.129); force (-0.0798, 0.0653, -0.0175)
H26: at (-0.503, 3.966, -3.376); force (-0.0507, -0.0067, -0.0094)